Conformers, computed (gas phase, atoms numbered as in the SMILES, hydrogens last, ±0.004 eV)

C[C@@]1(/N=N/c2nc[nH]n2)CC[C@H](S(=O)(=O)c2ncno2)OC1

{"conformer": "1", "shape": "C1-C2-N3-N4 -115°; N3-N4-C5-N6 -156°; C11-C12-S13-O14 69°; C12-S13-C16-N17 -66°; C1 on C2 axial; N3 on C2 equatorial; S13 on C12 axial", "delta_e_ev": 0.000}
{"conformer": "2", "shape": "C1-C2-N3-N4 56°; N3-N4-C5-N6 -157°; C11-C12-S13-O14 66°; C12-S13-C16-N17 -58°; C1 on C2 axial; N3 on C2 equatorial; S13 on C12 axial", "delta_e_ev": 0.010}
{"conformer": "3", "shape": "C1-C2-N3-N4 127°; N3-N4-C5-N6 156°; C11-C12-S13-O14 68°; C12-S13-C16-N17 -55°", "delta_e_ev": 0.055}
{"conformer": "4", "shape": "C1-C2-N3-N4 -5°; N3-N4-C5-N6 -177°; C11-C12-S13-O14 68°; C12-S13-C16-N17 -52°", "delta_e_ev": 0.061}
{"conformer": "5", "shape": "C1-C2-N3-N4 102°; N3-N4-C5-N6 -1°; C11-C12-S13-O14 -36°; C12-S13-C16-N17 16°; C1 on C2 axial; N3 on C2 equatorial; S13 on C12 axial", "delta_e_ev": 0.071}

C#C/C=C/CO[C@@H](C=C)CCl

{"conformer": "1", "shape": "C3-C4-C5-O6 8°; C4-C5-O6-C7 83°; C5-O6-C7-C8 74°; O6-C7-C8-C9 -120°; O6-C7-C10-Cl11 176°", "delta_e_ev": 0.000}
{"conformer": "2", "shape": "C3-C4-C5-O6 -124°; C4-C5-O6-C7 -176°; C5-O6-C7-C8 72°; O6-C7-C8-C9 -122°; O6-C7-C10-Cl11 174°", "delta_e_ev": 0.014}
{"conformer": "3", "shape": "C3-C4-C5-O6 126°; C4-C5-O6-C7 -177°; C5-O6-C7-C8 84°; O6-C7-C8-C9 12°; O6-C7-C10-Cl11 69°", "delta_e_ev": 0.015}
{"conformer": "4", "shape": "C3-C4-C5-O6 -4°; C4-C5-O6-C7 -82°; C5-O6-C7-C8 149°; O6-C7-C8-C9 -1°; O6-C7-C10-Cl11 172°", "delta_e_ev": 0.016}
{"conformer": "5", "shape": "C3-C4-C5-O6 126°; C4-C5-O6-C7 176°; C5-O6-C7-C8 75°; O6-C7-C8-C9 -122°; O6-C7-C10-Cl11 67°", "delta_e_ev": 0.017}